Deprotonation enthalpies (calculated, isolated molecules, 298.15 K, ±2 kJ/mol)

**O=C(C=CCCl)CCl**

ion formed: atom, deprotonation enthalpy (kJ/mol)
O=C(C=CCCl)[CH-]Cl: C, 1458

**COC(=O)C1CCCC1P(C)(C)=O**

COC(=O)[C-]1CCCC1P(C)(C)=O: C, 1509